**Bonds broken and formed, calculated (isolated molecules, 298.15 K, bond dissociation enthalpies in kcal/mol, ±0.5 kcal/mol)**

C#CCC(=O)NCBr + hydrogen bromide (Br) → C#CCC(=O)Br + NCBr: ΔH 13.4 kcal/mol
  broken: C-N in C#CCC(=O)NCBr 99.2, Br-H in hydrogen bromide (Br) 87.2
  formed: C-Br in C#CCC(=O)Br 68.8, N-H in NCBr 104.2